Calculated electron affinities of radicals (isolated molecules, 298.15 K, ±0.5 kcal/mol)

| radical | anion | electron affinity (kcal/mol) |
| --- | --- | --- |
| FC[N]c1ncn[nH]1 | FC[N-]c1ncn[nH]1 | 58.0 |
| FCNC1=NC=N[N]1 | FCNc1ncn[n-]1 | 67.2 |